Bond lengths and angles, calculated (isolated molecules, atoms numbered as in the SMILES, hydrogens last)

Nc1cccnc1S

bond,length (Å)
N1-C2,1.392
C2:C3,1.389
C3:C4,1.389
C4:C5,1.386
C5:N6,1.337
N6:C7,1.326
C7-S8,1.768
C7:C2,1.407
N1-H9,1.007
N1-H10,1.009
C3-H11,1.082
C4-H12,1.080
C5-H13,1.081
S8-H14,1.336

angle,value (degrees)
N1-C2-C3,122.3
N1-C2-C7,120.6
C3-C2-C7,117.0
C2-C3-C4,119.5
C3-C4-C5,118.7
C4-C5-N6,122.8
C5-N6-C7,118.1
N6-C7-S8,118.2
N6-C7-C2,123.9
S8-C7-C2,118.0

CO[C@@H]1C(=O)N[C@@H]1CO

bond,length (Å)
C1-O2,1.424
O2-C3,1.399
C3-C4,1.549
C4=O5,1.202
C4-N6,1.368
N6-C7,1.467
C7-C8,1.519
C8-O9,1.407
C7-C3,1.550
C1-H10,1.085
C1-H11,1.089
C1-H12,1.092
C3-H13,1.094
N6-H14,1.007
C7-H15,1.091
C8-H16,1.094
C8-H17,1.090
O9-H18,0.963

angle,value (degrees)
C1-O2-C3,111.6
O2-C3-C4,116.8
O2-C3-C7,114.2
C4-C3-C7,85.4
C3-C4-O5,135.7
C3-C4-N6,90.6
O5-C4-N6,133.6
C4-N6-C7,95.7
N6-C7-C8,115.6
N6-C7-C3,87.0
C8-C7-C3,115.3
C7-C8-O9,113.4

CO[C@@H]1C(=O)N[C@H]1CO

bond,length (Å)
C1-O2,1.421
O2-C3,1.392
C3-C4,1.548
C4=O5,1.201
C4-N6,1.380
N6-C7,1.477
C7-C8,1.512
C8-O9,1.412
C7-C3,1.543
C1-H10,1.090
C1-H11,1.093
C1-H12,1.085
C3-H13,1.094
N6-H14,1.008
C7-H15,1.090
C8-H16,1.089
C8-H17,1.095
O9-H18,0.961

angle,value (degrees)
C1-O2-C3,111.4
O2-C3-C4,115.9
O2-C3-C7,113.3
C4-C3-C7,85.6
C3-C4-O5,136.4
C3-C4-N6,91.0
O5-C4-N6,132.6
C4-N6-C7,94.6
N6-C7-C8,113.8
N6-C7-C3,87.6
C8-C7-C3,117.8
C7-C8-O9,112.2

CCc1ccc2c(S)ccc(CCO)c2c1C(=O)O

bond,length (Å)
C1-C2,1.529
C2-C3,1.506
C3:C4,1.409
C4:C5,1.365
C5:C6,1.414
C6:C7,1.428
C7-S8,1.775
C7:C9,1.370
C9:C10,1.405
C10:C11,1.375
C11-C12,1.504
C12-C13,1.534
C13-O14,1.413
C11:C15,1.437
C15:C16,1.433
C16-C17,1.497
C17=O18,1.207
C17-O19,1.346
C16:C3,1.382
C15:C6,1.430
C1-H20,1.089
C1-H21,1.090
C1-H22,1.089
C2-H23,1.090
C2-H24,1.091
C4-H25,1.082
C5-H26,1.079
S8-H27,1.339
C9-H28,1.080
C10-H29,1.082
C12-H30,1.086
C12-H31,1.090
C13-H32,1.092
C13-H33,1.089
O14-H34,0.961
O19-H35,0.968

angle,value (degrees)
C1-C2-C3,111.5
C2-C3-C4,118.4
C2-C3-C16,122.7
C4-C3-C16,118.9
C3-C4-C5,120.9
C4-C5-C6,121.2
C5-C6-C7,120.5
C5-C6-C15,119.6
C7-C6-C15,119.9
C6-C7-S8,122.6
C6-C7-C9,120.0
S8-C7-C9,117.4
C7-C9-C10,120.0
C9-C10-C11,122.6

Cc1c(CC(F)(F)F)nnn1C#CNCc1c[nH]cn1

bond,length (Å)
C1-C2,1.483
C2:C3,1.369
C3-C4,1.488
C4-C5,1.508
C5-F6,1.345
C5-F7,1.332
C5-F8,1.339
C3:N9,1.370
N9:N10,1.290
N10:N11,1.364
N11-C12,1.354
C12#C13,1.210
C13-N14,1.342
N14-C15,1.470
C15-C16,1.491
C16:C17,1.367
C17:N18,1.375
N18:C19,1.359
C19:N20,1.310
N11:C2,1.366
N20:C16,1.379
C1-H21,1.090
C1-H22,1.086
C1-H23,1.090
C4-H24,1.088
C4-H25,1.089
N14-H26,1.009
C15-H27,1.088
C15-H28,1.089
C17-H29,1.075
N18-H30,1.003
C19-H31,1.076

angle,value (degrees)
C1-C2-C3,134.3
C1-C2-N11,122.2
C3-C2-N11,103.5
C2-C3-C4,130.3
C2-C3-N9,108.9
C4-C3-N9,120.8
C3-C4-C5,113.0
C4-C5-F6,111.7
C4-C5-F7,112.5
C4-C5-F8,110.9
F6-C5-F7,107.1
F6-C5-F8,106.9
F7-C5-F8,107.6
C3-N9-N10,109.7

C[C@@H]1OS[C@@H](NNC(F)F)[C@H]1S

bond,length (Å)
C1-C2,1.507
C2-O3,1.427
O3-S4,1.679
S4-C5,1.844
C5-N6,1.441
N6-N7,1.416
N7-C8,1.410
C8-F9,1.371
C8-F10,1.346
C5-C11,1.529
C11-S12,1.813
C11-C2,1.529
C1-H13,1.089
C1-H14,1.087
C1-H15,1.089
C2-H16,1.097
C5-H17,1.086
N6-H18,1.016
N7-H19,1.018
C8-H20,1.085
C11-H21,1.090
S12-H22,1.339

angle,value (degrees)
C1-C2-O3,107.7
C1-C2-C11,114.9
O3-C2-C11,104.2
C2-O3-S4,109.1
O3-S4-C5,95.3
S4-C5-N6,114.1
S4-C5-C11,102.0
N6-C5-C11,111.7
C5-N6-N7,110.0
N6-N7-C8,109.7
N7-C8-F9,112.2
N7-C8-F10,108.4
F9-C8-F10,106.1
C5-C11-S12,110.1